Effects of one substituent, computed (gas phase, 298.15 K, machine-learned potential, ±0.02 eV)

Bond dissociation enthalpy:

substituent	molecule	product	bond dissociation enthalpy (eV)
dimethylphosphoryl	CP(C)(=O)c1ccccc1	CP(C)(=O)c1[c]cccc1 + [H]	4.830
phosphonooxy	O=P(O)(O)Oc1ccccc1	O=P(O)(O)Oc1[c]cccc1 + [H]	4.991
carboxymethyl	O=C(O)Cc1ccccc1	O=C(O)Cc1[c]cccc1 + [H]	4.900
sulfooxy	O=S(=O)(O)Oc1ccccc1	O=S(=O)(O)Oc1[c]cccc1 + [H]	5.002
4-pyridyl	c1ccc(-c2ccncc2)cc1	[c]1ccccc1-c1ccncc1 + [H]	4.884
trifluoromethyl	FC(F)(F)c1ccccc1	FC(F)(F)c1[c]cccc1 + [H]	4.947
benzyl	c1ccc(Cc2ccccc2)cc1	[c]1ccccc1Cc1ccccc1 + [H]	4.881
difluoromethyl	FC(F)c1ccccc1	FC(F)c1[c]cccc1 + [H]	4.905
2-furyl	c1ccc(-c2ccco2)cc1	[c]1ccccc1-c1ccco1 + [H]	4.888
acetoxy	CC(=O)Oc1ccccc1	CC(=O)Oc1[c]cccc1 + [H]	4.939
chloro	Clc1ccccc1	Clc1[c]cccc1 + [H]	4.963
4-fluorophenyl	Fc1ccc(-c2ccccc2)cc1	Fc1ccc(-c2[c]cccc2)cc1 + [H]	4.879

substituent	molecule	product	bond dissociation enthalpy (eV)
carbamoyl	CCC(N)C(=O)OCC(N)=O	CC[CH]C(=O)OCC(N)=O + [NH2]	3.474
vinyl	C=CCOC(=O)C(N)CC	C=CCOC(=O)[CH]CC + [NH2]	3.494
isopropyl	CCC(N)C(=O)OCC(C)C	CC[CH]C(=O)OCC(C)C + [NH2]	3.507
trifluoromethyl	CCC(N)C(=O)OCC(F)(F)F	CC[CH]C(=O)OCC(F)(F)F + [NH2]	3.479
hydroxymethyl	CCC(N)C(=O)OCCO	CC[CH]C(=O)OCCO + [NH2]	3.513
methylsulfonyl	CCC(N)C(=O)OCS(C)(=O)=O	CC[CH]C(=O)OCS(C)(=O)=O + [NH2]	3.490
H	CCC(N)C(=O)OC	CC[CH]C(=O)OC + [NH2]	3.489
acetyl	CCC(N)C(=O)OCC(C)=O	CC[CH]C(=O)OCC(C)=O + [NH2]	3.522
methyl	CCOC(=O)C(N)CC	CC[CH]C(=O)OCC + [NH2]	3.494
ethyl	CCCOC(=O)C(N)CC	CC[CH]C(=O)OCCC + [NH2]	3.491
benzyl	CCC(N)C(=O)OCCc1ccccc1	CC[CH]C(=O)OCCc1ccccc1 + [NH2]	3.488
aminomethyl	CCC(N)C(=O)OCCN	CC[CH]C(=O)OCCN + [NH2]	3.493

Proton affinity:

substituent	molecule	product	proton affinity (eV)
chloro	COCNCCl	COC[NH2+]CCl	9.043
dimethylamino	COCNCN(C)C	COC[NH2+]CN(C)C	9.709
acetoxy	COCNCOC(C)=O	COC[NH2+]COC(C)=O	9.425
ethynyl	C#CCNCOC	C#CC[NH2+]COC	9.476
isopropyl	COCNCC(C)C	COC[NH2+]CC(C)C	9.744
formyl	COCNCC=O	COC[NH2+]CC=O	9.432
acetyl	COCNCC(C)=O	COC[NH2+]CC(C)=O	9.663
methylsulfonyl	COCNCS(C)(=O)=O	COC[NH2+]CS(C)(=O)=O	9.204
methyl	CCNCOC	CC[NH2+]COC	9.656
nitro	COCNC[N+](=O)[O-]	COC[NH2+]C[N+](=O)[O-]	8.742
methoxycarbonyl	COCNCC(=O)OC	COC[NH2+]CC(=O)OC	9.580
amino	COCNCN	COC[NH2+]CN	9.687